## Reaction energies, calculated (isolated molecules, 298.15 K, ±1.8 to 4 kJ/mol)

reaction	type	reaction enthalpy (kJ/mol)	Gibbs energy of reaction (kJ/mol)
COC(O)(Cc1ccc(F)cc1)C(C)(C)C + methane, C -> neopentane, CC(C)(C)C + COC(O)Cc1ccc(F)cc1	exchange of groups with methane	6	-2
COC(O)(Cc1ccc(F)cc1)C(C)(C)C + chlorine, ClCl -> COC(O)(Cc1ccc(F)cc1)C(C)(C)CCl + hydrogen chloride, Cl	chlorination of a saturated carbon	-122	-116
COC(O)(Cc1ccc(F)cc1)C(C)(C)C -> COC(=Cc1ccc(F)cc1)C(C)(C)C + water, O	loss of water	57	6
COC(O)(Cc1ccc(F)cc1)C(C)(C)C + chlorine, ClCl -> COC(O)(Cc1ccc(F)cc1Cl)C(C)(C)C + hydrogen chloride, Cl	chlorination of the aromatic ring	-117	-114
COC(O)(Cc1ccc(F)cc1)C(C)(C)C + chlorine, ClCl -> COC(O)(Cc1ccc(F)c(Cl)c1)C(C)(C)C + hydrogen chloride, Cl	chlorination of the aromatic ring	-110	-105
COC(O)(Cc1ccc(F)cc1)C(C)(C)C + nitric acid, O[N+](=O)[O-] -> COC(O)(Cc1ccc(F)c([N+](=O)[O-])c1)C(C)(C)C + water, O	nitration of the aromatic ring with nitric acid	-96	-89
COC(O)(Cc1ccc(F)cc1)C(C)(C)C + nitric acid, O[N+](=O)[O-] -> COC(O)(Cc1ccc(F)cc1[N+](=O)[O-])C(C)(C)C + water, O	nitration of the aromatic ring with nitric acid	-113	-104
COC(O)(Cc1ccc(F)cc1)C(C)(C)C + methane, C -> ethane, CC + COC(O)(Cc1ccc(F)cc1)C(C)C	exchange of groups with methane	6	-1
COC(O)(Cc1ccc(F)cc1)[Si](C)(C)C + methane, C -> COC(C)(O)[Si](C)(C)C + Cc1ccc(F)cc1	exchange of groups with methane	14	-2
COC(O)(Cc1ccc(F)cc1)[Si](C)(C)C + chlorine, ClCl -> COC(O)(Cc1ccc(F)cc1)[Si](C)(C)CCl + hydrogen chloride, Cl	chlorination of a saturated carbon	-110	-105
COC(O)(Cc1ccc(F)cc1)[Si](C)(C)C + methane, C -> CCc1ccc(F)cc1 + COC(O)[Si](C)(C)C	exchange of groups with methane	31	13
COC(O)(Cc1ccc(F)cc1)[Si](C)(C)C + nitric acid, O[N+](=O)[O-] -> COC(O)(Cc1ccc(F)cc1[N+](=O)[O-])[Si](C)(C)C + water, O	nitration of the aromatic ring with nitric acid	-110	-98
COC(O)(Cc1ccc(F)cc1)[Si](C)(C)C + chlorine, ClCl -> COC(O)(Cc1ccc(F)c(Cl)c1)[Si](C)(C)C + hydrogen chloride, Cl	chlorination of the aromatic ring	-113	-108
COC(O)(Cc1ccc(F)cc1)[Si](C)(C)C + nitric acid, O[N+](=O)[O-] -> COC(O)(Cc1ccc(F)c([N+](=O)[O-])c1)[Si](C)(C)C + water, O	nitration of the aromatic ring with nitric acid	-99	-91
COC(O)(Cc1ccc(F)cc1)[Si](C)(C)C + chlorine, ClCl -> COC(O)(Cc1ccc(F)cc1Cl)[Si](C)(C)C + hydrogen chloride, Cl	chlorination of the aromatic ring	-118	-114
COC(O)(Cc1ccc(F)cc1)[Si](C)(C)C -> COC(=Cc1ccc(F)cc1)[Si](C)(C)C + water, O	loss of water	41	-7
COC(O)(Cc1ccccc1)C(C)C -> COC(=Cc1ccccc1)C(C)C + water, O	loss of water	59	10
COC(O)(Cc1ccccc1)C(C)C + chlorine, ClCl -> COC(O)(C(C)C)C(Cl)c1ccccc1 + hydrogen chloride, Cl	chlorination of a saturated carbon	-107	-104
COC(O)(Cc1ccccc1)C(C)C + chlorine, ClCl -> COC(O)(Cc1ccc(Cl)cc1)C(C)C + hydrogen chloride, Cl	chlorination of the aromatic ring	-124	-121
COC(O)(Cc1ccccc1)C(C)C + nitric acid, O[N+](=O)[O-] -> COC(O)(Cc1ccccc1[N+](=O)[O-])C(C)C + water, O	nitration of the aromatic ring with nitric acid	-121	-112
COC(O)(Cc1ccccc1)C(C)C + nitric acid, O[N+](=O)[O-] -> COC(O)(Cc1cccc([N+](=O)[O-])c1)C(C)C + water, O	nitration of the aromatic ring with nitric acid	-128	-121
COC(O)(Cc1ccccc1)C(C)C + chlorine, ClCl -> COC(O)(Cc1ccccc1Cl)C(C)C + hydrogen chloride, Cl	chlorination of the aromatic ring	-119	-115
COC(O)(Cc1ccccc1)C(C)C + chlorine, ClCl -> COC(O)(Cc1ccccc1)C(C)CCl + hydrogen chloride, Cl	chlorination of a saturated carbon	-116	-111
COC(O)(Cc1ccccc1)C(C)C -> COC(Cc1ccccc1)=C(C)C + water, O	loss of water	76	23
COC(O)(Cc1ccco1)[Si](C)(C)C + chlorine, ClCl -> COC(O)(Cc1occc1Cl)[Si](C)(C)C + hydrogen chloride, Cl	chlorination of the aromatic ring	-110	-107
COC(O)(Cc1ccco1)[Si](C)(C)C + nitric acid, O[N+](=O)[O-] -> COC(O)(Cc1ccc([N+](=O)[O-])o1)[Si](C)(C)C + water, O	nitration of the aromatic ring with nitric acid	-110	-104
COC(O)(Cc1ccco1)[Si](C)(C)C + chlorine, ClCl -> COC(O)(C(Cl)c1ccco1)[Si](C)(C)C + hydrogen chloride, Cl	chlorination of a saturated carbon	-113	-109
COC(O)(Cc1ccco1)[Si](C)(C)C + methane, C -> COC(C)(O)[Si](C)(C)C + 2-methylfuran, Cc1ccco1	exchange of groups with methane	13	-1
COC(O)(Cc1ccco1)[Si](C)(C)C + nitric acid, O[N+](=O)[O-] -> COC(O)(Cc1cc([N+](=O)[O-])co1)[Si](C)(C)C + water, O	nitration of the aromatic ring with nitric acid	-116	-109
COC(O)(Cc1ccco1)[Si](C)(C)C + chlorine, ClCl -> COC(O)(Cc1ccco1)[Si](C)(C)CCl + hydrogen chloride, Cl	chlorination of a saturated carbon	-109	-107
COC(O)(Cc1ccco1)[Si](C)(C)C + chlorine, ClCl -> COC(O)(Cc1cc(Cl)co1)[Si](C)(C)C + hydrogen chloride, Cl	chlorination of the aromatic ring	-110	-107
COC(O)(Cc1ccco1)[Si](C)(C)C -> COC(=Cc1ccco1)[Si](C)(C)C + water, O	loss of water	40	-10
COC(O)(Cl)CF -> COC(O)=CF + hydrogen chloride, Cl	loss of hydrogen chloride	88	44
COC(O)(Cl)CF + chlorine, ClCl -> OC(Cl)(CF)OCCl + hydrogen chloride, Cl	chlorination of a saturated carbon	-117	-113
COC(O)(Cl)CF + chlorine, ClCl -> COC(O)(Cl)C(F)Cl + hydrogen chloride, Cl	chlorination of a saturated carbon	-115	-112
COC(O)(Cl)CF + methane, C -> CCF + COC(O)Cl	exchange of groups with methane	21	11
COC(O)(Cl)CF + methane, C -> fluoromethane, CF + COC(C)(O)Cl	exchange of groups with methane	15	10
COC(O)(Cl)CF -> COC(Cl)=CF + water, O	loss of water	103	54
COC(O)(Cl)CF + water, O -> COC(O)(O)CF + hydrogen chloride, Cl	exchange of chlorine for hydroxyl	-10	-8
COC(O)(S)CC1CC1 + hydrogen, [H][H] -> COC(O)(S)CC(C)C	opening of the three-membered ring with hydrogen	-149	-113
COC(O)(S)CC1CC1 + methane, C -> ethylcyclopropane, CCC1CC1 + COC(O)S	exchange of groups with methane	31	21
COC(O)(S)CC1CC1 + chlorine, ClCl -> OC(S)(CC1CC1)OCCl + hydrogen chloride, Cl	chlorination of a saturated carbon	-126	-121
COC(O)(S)CC1CC1 -> COC(S)=CC1CC1 + water, O	loss of water	63	15
COC(O)(S)CC1CC1 + chlorine, ClCl -> COC(O)(S)CC1CC1Cl + hydrogen chloride, Cl	chlorination of a saturated carbon	-118	-113
COC(O)(S)CC1CC1 + methane, C -> methylcyclopropane, CC1CC1 + COC(C)(O)S	exchange of groups with methane	13	6
COC(O)(S)CC1CC1 + hydrogen, [H][H] -> CCCCC(O)(S)OC	opening of the three-membered ring with hydrogen	-149	-116
COC(O)([SiH3])CNC(C)=O + methane, C -> N-methylacetamide, CNC(C)=O + COC(C)(O)[SiH3]	exchange of groups with methane	31	15
COC(O)([SiH3])CNC(C)=O + chlorine, ClCl -> COC(O)([SiH3])CNC(=O)CCl + hydrogen chloride, Cl	chlorination of a saturated carbon	-110	-105
COC(O)([SiH3])CNC(C)=O + chlorine, ClCl -> COC(O)([SiH3])C(Cl)NC(C)=O + hydrogen chloride, Cl	chlorination of a saturated carbon	-127	-126
COC(O)([SiH3])CNC(C)=O + water, O -> acetic acid, CC(=O)O + COC(O)([SiH3])CN	hydrolysis of the C(=O)-N bond	22	15
COC(O)([SiH3])CNC(C)=O -> COC([SiH3])=CNC(C)=O + water, O	loss of water	38	-13
COC(O)([SiH3])CNC(C)=O + methane, C -> CCNC(C)=O + COC(O)[SiH3]	exchange of groups with methane	41	25
COC(O)CBr + chlorine, ClCl -> COC(O)(Cl)CBr + hydrogen chloride, Cl	chlorination of a saturated carbon	-134	-131
COC(O)CBr + chlorine, ClCl -> COC(O)C(Cl)Br + hydrogen chloride, Cl	chlorination of a saturated carbon	-104	-102
COC(O)CBr -> COC(=O)CBr + hydrogen, [H][H]	loss of hydrogen from the alcohol	24	-15
COC(O)CBr + methane, C -> bromomethane, CBr + COC(C)O	exchange of groups with methane	13	7
COC(O)CBr + ammonia, N -> COC(O)CN + hydrogen bromide, Br	exchange of bromine for amino	7	11
COC(O)CBr + methane, C -> bromoethane, CCBr + COCO	exchange of groups with methane	30	20
COC(O)CBr + hydrogen chloride, Cl -> COC(O)CCl + hydrogen bromide, Br	exchange of bromine for chlorine	10	10
COC(O)CBr -> COC=CBr + water, O	loss of water	76	30
COC(O)CC(=O)O + methanol, CO -> COC(=O)CC(O)OC + water, O	esterification with methanol	-22	-16
COC(O)CC(=O)O -> COC=CC(=O)O + water, O	loss of water	54	7
COC(O)CC(=O)O -> COC(C)O + carbon dioxide, O=C=O	loss of carbon dioxide	-25	-71
COC(O)CC(=O)O + methane, C -> acetic acid, CC(=O)O + COC(C)O	exchange of groups with methane	13	1
COC(O)CC(=O)O + chlorine, ClCl -> COC(O)C(Cl)C(=O)O + hydrogen chloride, Cl	chlorination of a saturated carbon	-99	-97
COC(O)CC(=O)O + chlorine, ClCl -> O=C(O)CC(O)OCCl + hydrogen chloride, Cl	chlorination of a saturated carbon	-135	-131
COC(O)CC(=O)O -> COC(=O)CC(=O)O + hydrogen, [H][H]	loss of hydrogen from the alcohol	23	-15
COC(O)CC(=O)O + methylamine, CN -> CNC(=O)CC(O)OC + water, O	condensation of the acid with methylamine	-35	-32
COC(O)CC(F)(F)F + methane, C -> CCC(F)(F)F + COCO	exchange of groups with methane	20	11
COC(O)CC(F)(F)F -> COC(=O)CC(F)(F)F + hydrogen, [H][H]	loss of hydrogen from the alcohol	15	-21
COC(O)CC(F)(F)F -> COC=CC(F)(F)F + water, O	loss of water	60	14
COC(O)CC(F)(F)F + chlorine, ClCl -> COC(O)(Cl)CC(F)(F)F + hydrogen chloride, Cl	chlorination of a saturated carbon	-130	-125
COC(O)CC(F)(F)F + methane, C -> CCC(O)OC + fluoroform, FC(F)F	exchange of groups with methane	30	23
COC(O)CC(F)(F)F + chlorine, ClCl -> COC(O)C(Cl)C(F)(F)F + hydrogen chloride, Cl	chlorination of a saturated carbon	-103	-99
COC(O)CC(N)=O + chlorine, ClCl -> COC(O)C(Cl)C(N)=O + hydrogen chloride, Cl	chlorination of a saturated carbon	-116	-113
COC(O)CC(N)=O -> COC=CC(N)=O + water, O	loss of water	63	14
COC(O)CC(N)=O + methane, C -> CCC(O)OC + formamide, NC=O	exchange of groups with methane	47	34
COC(O)CC(N)=O + chlorine, ClCl -> COC(O)(Cl)CC(N)=O + hydrogen chloride, Cl	chlorination of a saturated carbon	-148	-144
COC(O)CC(N)=O + water, O -> COC(O)CC(=O)O + ammonia, N	hydrolysis of the C(=O)-N bond	9	9
COC(O)CC(N)=O + methane, C -> CCC(N)=O + COCO	exchange of groups with methane	46	30
COC(O)CC(N)=O -> COC(=O)CC(N)=O + hydrogen, [H][H]	loss of hydrogen from the alcohol	17	-22
COC(O)CCC(=O)O + chlorine, ClCl -> O=C(O)CCC(O)OCCl + hydrogen chloride, Cl	chlorination of a saturated carbon	-136	-132
COC(O)CCC(=O)O + methane, C -> propionic acid, CCC(=O)O + COC(C)O	exchange of groups with methane	17	4
COC(O)CCC(=O)O -> COC=CCC(=O)O + water, O	loss of water	74	23
COC(O)CCC(=O)O + methylamine, CN -> CNC(=O)CCC(O)OC + water, O	condensation of the acid with methylamine	-27	-26
COC(O)CCC(=O)O + methane, C -> acetic acid, CC(=O)O + CCC(O)OC	exchange of groups with methane	18	3
COC(O)CCC(=O)O + methanol, CO -> COC(=O)CCC(O)OC + water, O	esterification with methanol	-21	-16
COC(O)CCC(=O)O -> COC(=O)CCC(=O)O + hydrogen, [H][H]	loss of hydrogen from the alcohol	11	-29
COC(O)CCC(=O)O -> CCC(O)OC + carbon dioxide, O=C=O	loss of carbon dioxide	-20	-68